Conformers, computed (isolated molecules, atoms numbered as in the SMILES, hydrogens last, ±0.1 kcal/mol)

**CC(=O)NCOc1cccc(N(C)C)c1**

| conformer | shape | ΔE (kcal/mol) |
| --- | --- | --- |
| 1 | C1-C2-N4-C5 176°; C2-N4-C5-O6 -119°; N4-C5-O6-C7 73°; C5-O6-C7-C8 -173°; C10-C11-N12-C13 -161° | 0.00 |
| 2 | C1-C2-N4-C5 -179°; C2-N4-C5-O6 121°; N4-C5-O6-C7 -74°; C5-O6-C7-C8 176°; C10-C11-N12-C13 -160° | 0.32 |
| 3 | C1-C2-N4-C5 -177°; C2-N4-C5-O6 121°; N4-C5-O6-C7 -74°; C5-O6-C7-C8 -6°; C10-C11-N12-C13 20° | 1.38 |
| 4 | C1-C2-N4-C5 -178°; C2-N4-C5-O6 121°; N4-C5-O6-C7 -74°; C5-O6-C7-C8 -5°; C10-C11-N12-C13 -162° | 1.48 |
| 5 | C1-C2-N4-C5 16°; C2-N4-C5-O6 73°; N4-C5-O6-C7 -180°; C5-O6-C7-C8 0°; C10-C11-N12-C13 19° | 3.44 |

**CCCC(=O)c1cccc(CO)c1**

| conformer | shape | ΔE (kcal/mol) |
| --- | --- | --- |
| 1 | C1-C2-C3-C4 180°; C2-C3-C4-O5 2°; C3-C4-C6-C7 1°; C9-C10-C11-O12 50°; C10-C11-O12-H26 59° | 0.00 |
| 2 | C1-C2-C3-C4 -72°; C2-C3-C4-O5 -6°; C3-C4-C6-C7 2°; C9-C10-C11-O12 52°; C10-C11-O12-H26 58° | 0.09 |
| 3 | C1-C2-C3-C4 180°; C2-C3-C4-O5 0°; C3-C4-C6-C7 179°; C9-C10-C11-O12 121°; C10-C11-O12-H26 -56° | 0.13 |
| 4 | C1-C2-C3-C4 72°; C2-C3-C4-O5 8°; C3-C4-C6-C7 178°; C9-C10-C11-O12 134°; C10-C11-O12-H26 -59° | 0.16 |

**CC(C)(C)c1cccc(C#N)c1S**

| conformer | shape | ΔE (kcal/mol) |
| --- | --- | --- |
| 1 | C1-C2-C5-C6 1°; C9-C12-S13-H26 1° | 0.00 |
| 2 | C1-C2-C5-C6 178°; C9-C12-S13-H26 1° | 3.24 |